Acidities, computed (gas phase, 298.15 K, ±0.4 kcal/mol):

**NCC(N)CS**

| ion formed | atom | deprotonation enthalpy (kcal/mol) |
| --- | --- | --- |
| NCC(N)C[S-] | S | 347.5 |
| [NH-]CC(N)CS | N | 385.1 |

**CCC=CCC(N)=O**

| ion formed | atom | deprotonation enthalpy (kcal/mol) |
| --- | --- | --- |
| CCC=CCC([NH-])=O | N | 359.8 |
| CCC=C[CH-]C(N)=O | C | 361.1 |

**O=[N+]([O-])C=NO**

| ion formed | atom | deprotonation enthalpy (kcal/mol) |
| --- | --- | --- |
| O=[N+]([O-])C=N[O-] | O | 331.4 |

**C=CC(N)C(=O)NC**

| ion formed | atom | deprotonation enthalpy (kcal/mol) |
| --- | --- | --- |
| C=CC(N)C(=O)[N-]C | N | 356.4 |
| C=C[C-](N)C(=O)NC | C | 359.0 |
| C=CC([NH-])C(=O)NC | N | 376.3 |

**Oc1cc(Cl)[nH]n1**

| ion formed | atom | deprotonation enthalpy (kcal/mol) |
| --- | --- | --- |
| Oc1cc(Cl)[n-]n1 | N | 341.5 |
| [O-]c1cc(Cl)[nH]n1 | O | 348.8 |

**CC(=O)OC(Br)CO**

| ion formed | atom | deprotonation enthalpy (kcal/mol) |
| --- | --- | --- |
| [CH2-]C(=O)OC(Br)CO | C | 352.8 |
| CC(=O)OC(Br)C[O-] | O | 359.9 |